**Conformers, calculated (isolated molecules, atoms numbered as in the SMILES, hydrogens last, from a machine-learned potential, ±0.1 kcal/mol)**

CC(C)(C)CCCCC(F)(F)F

conformer: shape, energy above the lowest (kcal/mol)
1: C1-C2-C5-C6 -180°; C2-C5-C6-C7 -180°; C5-C6-C7-C8 -180°; C6-C7-C8-C9 180°; C7-C8-C9-F10 59°, 0.00
2: C1-C2-C5-C6 -58°; C2-C5-C6-C7 -172°; C5-C6-C7-C8 -64°; C6-C7-C8-C9 -176°; C7-C8-C9-F10 -180°, 0.59
3: C1-C2-C5-C6 -61°; C2-C5-C6-C7 -179°; C5-C6-C7-C8 -173°; C6-C7-C8-C9 -68°; C7-C8-C9-F10 -172°, 0.95
4: C1-C2-C5-C6 60°; C2-C5-C6-C7 177°; C5-C6-C7-C8 58°; C6-C7-C8-C9 62°; C7-C8-C9-F10 -70°, 1.18

CC(C)(C)CCCCC(N)=O

1: C1-C2-C5-C6 -60°; C2-C5-C6-C7 179°; C5-C6-C7-C8 -178°; C6-C7-C8-C9 67°; C7-C8-C9-N10 -145°, 0.00
2: C1-C2-C5-C6 -61°; C2-C5-C6-C7 179°; C5-C6-C7-C8 -178°; C6-C7-C8-C9 68°; C7-C8-C9-N10 -153°, 0.01
3: C1-C2-C5-C6 -61°; C2-C5-C6-C7 179°; C5-C6-C7-C8 64°; C6-C7-C8-C9 61°; C7-C8-C9-N10 -134°, 0.57
4: C1-C2-C5-C6 61°; C2-C5-C6-C7 -180°; C5-C6-C7-C8 180°; C6-C7-C8-C9 180°; C7-C8-C9-N10 180°, 0.64
5: C1-C2-C5-C6 -60°; C2-C5-C6-C7 -177°; C5-C6-C7-C8 -60°; C6-C7-C8-C9 -52°; C7-C8-C9-N10 -75°, 0.82

CC(C)(C)CCCCS(C)(=O)=O

1: C1-C2-C5-C6 180°; C2-C5-C6-C7 -179°; C5-C6-C7-C8 179°; C6-C7-C8-S9 175°; C7-C8-S9-C10 66°, 0.00
2: C1-C2-C5-C6 63°; C2-C5-C6-C7 -179°; C5-C6-C7-C8 -176°; C6-C7-C8-S9 -71°; C7-C8-S9-C10 -169°, 0.38
3: C1-C2-C5-C6 179°; C2-C5-C6-C7 176°; C5-C6-C7-C8 64°; C6-C7-C8-S9 175°; C7-C8-S9-C10 -180°, 0.42
4: C1-C2-C5-C6 179°; C2-C5-C6-C7 174°; C5-C6-C7-C8 64°; C6-C7-C8-S9 171°; C7-C8-S9-C10 65°, 0.45
5: C1-C2-C5-C6 60°; C2-C5-C6-C7 176°; C5-C6-C7-C8 57°; C6-C7-C8-S9 59°; C7-C8-S9-C10 52°, 0.74